## Reaction energies (calculated, gas phase, 298.15 K, ±0.7 kcal/mol)

| reaction | type | ΔH (kcal/mol) | Gibbs energy of reaction (kcal/mol) | log10 K |
| --- | --- | --- | --- | --- |
| O=[N+]([O-])c1nc(CO)co1 + chlorine, ClCl -> O=[N+]([O-])c1nc(C(O)Cl)co1 + hydrogen chloride, Cl | chlorination of a saturated carbon | -31.0 | -30.1 | 22.1 |
| O=[N+]([O-])c1nc(CO)co1 -> O=Cc1coc([N+](=O)[O-])n1 + hydrogen, [H][H] | loss of hydrogen from the alcohol | 18.2 | 9.8 | -7.2 |
| O=[N+]([O-])c1nc(CO)co1 + 3 hydrogen, [H][H] -> Nc1nc(CO)co1 + 2 water, O | reduction of the nitro group with hydrogen | -126.2 | -122.8 | 90.0 |
| O=[N+]([O-])c1nc(CO)co1 + nitric acid, O[N+](=O)[O-] -> O=[N+]([O-])c1nc(CO)c([N+](=O)[O-])o1 + water, O | nitration of the aromatic ring with nitric acid | -19.3 | -17.4 | 12.8 |
| O=[N+]([O-])c1nc(CO)co1 + methane, C -> methanol, CO + Cc1coc([N+](=O)[O-])n1 | exchange of groups with methane | 3.4 | 1.5 | -1.1 |
| O=[N+]([O-])c1nc(CO)co1 + chlorine, ClCl -> O=[N+]([O-])c1nc(CO)c(Cl)o1 + hydrogen chloride, Cl | chlorination of the aromatic ring | -24.6 | -24.1 | 17.7 |